Conformers of C=C[C@H](S/C=C/[SiH3])C1CC1 (calculated, gas phase, atoms numbered as in the SMILES, hydrogens last, machine-learned potential, ±0.4 kJ/mol)

conformer	shape	ΔE (kJ/mol)
1	C1-C2-C3-S4 -117°; C2-C3-S4-C5 58°; C3-S4-C5-C6 -180°; C2-C3-C8-C9 -157°	0.00
2	C1-C2-C3-S4 123°; C2-C3-S4-C5 -63°; C3-S4-C5-C6 -159°; C2-C3-C8-C9 -83°	1.56
3	C1-C2-C3-S4 125°; C2-C3-S4-C5 -62°; C3-S4-C5-C6 -164°; C2-C3-C8-C9 -82°	1.56
4	C1-C2-C3-S4 -117°; C2-C3-S4-C5 66°; C3-S4-C5-C6 167°; C2-C3-C8-C9 39°	2.85
5	C1-C2-C3-S4 -118°; C2-C3-S4-C5 64°; C3-S4-C5-C6 179°; C2-C3-C8-C9 40°	2.95